Tautomers (calculated, isolated molecules, 298.15 K, ±0.02 eV)

| tautomer A | tautomer B | ΔH (A to B) (eV) | ΔG (A to B) (eV) |
| --- | --- | --- | --- |
| CC(=O)CCC(=O)C(O)=CF | CC(=O)CCC(=O)C(=O)CF | -0.108 | -0.133 |
| CC(O)=CC=C(O)C(O)=CF | CC(=O)CCC(=O)C(=O)CF | -0.857 | -0.893 |
| CC(O)=CCC(=O)C(=O)CF | CC(=O)CCC(=O)C(=O)CF | -0.457 | -0.487 |
| C=C(O)CCC(=O)C(=O)CF | CC(=O)CCC(=O)C(=O)CF | -0.594 | -0.624 |
| COC(O)=C1CCC(C)C1 | COC(=O)C1CCC(C)C1 | -1.150 | -1.129 |
| O=[N+]([O-])C1C=NC(c2ccccc2)=N1 | O=[N+]([O-])c1c[nH]c(-c2ccccc2)n1 | -0.823 | -0.812 |
| O=[N+]([O-])c1cnc(-c2ccccc2)[nH]1 | O=[N+]([O-])c1c[nH]c(-c2ccccc2)n1 | 0.012 | 0.005 |
| [O-][N+](O)=C1C=NC(c2ccccc2)=N1 | O=[N+]([O-])c1c[nH]c(-c2ccccc2)n1 | -0.657 | -0.673 |
| CC(C)C1CSC(=CO)C1S(C)(=O)=O | CC(C)C1CSC(C=O)C1S(C)(=O)=O | -0.144 | -0.159 |
| N#CC1=NC([N+](=O)[O-])C=N1 | N#Cc1nc([N+](=O)[O-])c[nH]1 | -1.020 | -1.003 |
| N#CC1=NC(=[N+]([O-])O)C=N1 | N#Cc1nc([N+](=O)[O-])c[nH]1 | -0.722 | -0.737 |
| N#Cc1ncc([N+](=O)[O-])[nH]1 | N#Cc1nc([N+](=O)[O-])c[nH]1 | -0.018 | -0.024 |
| CCCN=C(O)CCO | CCCNC(=O)CCO | -0.599 | -0.620 |
| CCCNC(O)=CCO | CCCNC(=O)CCO | -1.005 | -1.019 |